## Calculated electron affinities of radicals (isolated molecules, 298.15 K, ±2 kJ/mol)

radical: anion, electron affinity (kJ/mol)
CC(=O)Oc1nc([O])cs1: CC(=O)Oc1nc([O-])cs1, 241.5
[O]Nc1ccccn1: [O-]Nc1ccccn1, 125.2
O[N]c1ccccn1: O[N-]c1ccccn1, 170.3
O=C[C]1CCN(C2CC2)C(=O)C1: O=C[C-]1CCN(C2CC2)C(=O)C1, 191.4
O=CC1[CH]C(=O)N(C2CC2)CC1: O=CC1[CH-]C(=O)N(C2CC2)CC1, 188.5
C=C(C)[C](C=O)c1ccccc1: C=C(C)[C-](C=O)c1ccccc1, 202.7